## Calculated geometry (isolated molecules, Å, at the energy minimum)

### N[C@H]1C[C@@H]2CCC[C@@H]2CN1C=O, C9H16N2O

28
N[C@H]1C[C@@H]2CCC[C@@H]2CN1C=O C9H16N2O
C 0.893 -0.374 -0.280
H -0.940 1.713 0.564
C 0.225 -0.021 1.084
C 2.352 0.099 -0.169
O -3.102 -0.816 -2.509
H -3.052 -1.720 -0.305
C 1.276 0.799 1.839
H -2.900 0.564 -0.301
H 0.058 -0.947 1.638
C -1.998 -0.018 -0.115
C 0.144 0.278 -1.432
H 2.787 -0.738 1.777
C -1.926 -0.494 -2.492
H 3.456 0.878 1.562
C -1.113 0.689 0.901
H 0.859 -1.455 -0.432
H 1.192 1.853 1.558
H 0.262 1.364 -1.372
H 2.456 1.078 -0.645
H 0.551 -0.039 -2.393
H 1.159 0.736 2.920
H -1.656 0.743 1.844
N -2.433 -1.305 0.380
H -1.295 -0.520 -3.394
H -1.645 -1.929 0.494
C 2.603 0.243 1.332
N -1.262 -0.083 -1.393
H 3.049 -0.577 -0.662

Rotational constants (GHz): 2.038, 0.625, 0.529

### N#Cn1cc(C[N+](=O)[O-])c(Cl)n1, C5H3ClN4O2

15
N#Cn1cc(C[N+](=O)[O-])c(Cl)n1 C5H3ClN4O2
O -2.849 1.921 0.419
O -2.319 0.531 -1.163
H 0.131 -0.783 -1.785
N 1.417 -1.257 1.201
N 1.162 -1.590 -0.098
C 1.616 -2.754 -0.602
C 0.183 0.352 0.141
C -0.585 1.605 -0.046
H -0.530 2.244 0.828
H -0.271 2.152 -0.931
N 1.989 -3.744 -1.072
Cl 0.857 0.741 2.811
N -2.048 1.322 -0.274
C 0.428 -0.649 -0.760
C 0.820 -0.093 1.330

Rotational constants (GHz): 1.094, 0.593, 0.402